Electron affinities of radicals, calculated (isolated molecules, 298.15 K, ±0.7 kcal/mol)

{"radical": "NCN(C(=O)c1nc[nH]n1)c1ccc(N[O])c(NO)c1", "anion": "NCN(C(=O)c1nc[nH]n1)c1ccc(N[O-])c(NO)c1", "electron_affinity_kcal_per_mol": 34.9}
{"radical": "NCN(c1ccccc1)c1cnc(N)cc1N[O]", "anion": "NCN(c1ccccc1)c1cnc(N)cc1N[O-]", "electron_affinity_kcal_per_mol": 39.6}
{"radical": "NCN(C(=O)c1nc[nH]n1)c1ccc([N]O)c(NO)c1", "anion": "NCN(C(=O)c1nc[nH]n1)c1ccc([N-]O)c(NO)c1", "electron_affinity_kcal_per_mol": 41.8}
{"radical": "NCN(C(=O)c1nc[nH]n1)c1ccc(NO)c([N]O)c1", "anion": "NCN(C(=O)c1nc[nH]n1)c1ccc(NO)c([N-]O)c1", "electron_affinity_kcal_per_mol": 42.7}
{"radical": "NCN([O])c1nccc(Br)n1", "anion": "NCN([O-])c1nccc(Br)n1", "electron_affinity_kcal_per_mol": 44.4}
{"radical": "NCN(C(=O)c1nc[nH]n1)c1ccc(NO)c(N[O])c1", "anion": "NCN(C(=O)c1nc[nH]n1)c1ccc(NO)c(N[O-])c1", "electron_affinity_kcal_per_mol": 44.8}
{"radical": "[NH]c1cc(NO)c(N(CN)c2ccccc2)cn1", "anion": "[NH-]c1cc(NO)c(N(CN)c2ccccc2)cn1", "electron_affinity_kcal_per_mol": 52.1}
{"radical": "NCN(c1ccccc1)c1cnc(N)cc1[N]O", "anion": "NCN(c1ccccc1)c1cnc(N)cc1[N-]O", "electron_affinity_kcal_per_mol": 52.9}
{"radical": "NCN(c1cnnc([N+](=O)[O-])c1)S(=O)(=O)c1cc(Cl)cc([S])c1N", "anion": "NCN(c1cnnc([N+](=O)[O-])c1)S(=O)(=O)c1cc(Cl)cc([S-])c1N", "electron_affinity_kcal_per_mol": 78.8}
{"radical": "[NH]c1c(S)cc(Cl)cc1S(=O)(=O)N(CN)c1cnnc([N+](=O)[O-])c1", "anion": "[NH-]c1c(S)cc(Cl)cc1S(=O)(=O)N(CN)c1cnnc([N+](=O)[O-])c1", "electron_affinity_kcal_per_mol": 78.9}
{"radical": "NCN(C(=O)C1=N[N]C=N1)c1ccc(NO)c(NO)c1", "anion": "NCN(C(=O)c1nc[n-]n1)c1ccc(NO)c(NO)c1", "electron_affinity_kcal_per_mol": 86.1}
{"radical": "[NH]C(=O)c1onnc1CCN", "anion": "[NH-]C(=O)c1onnc1CCN", "electron_affinity_kcal_per_mol": 88.4}